Electron affinities of radicals (computed, gas phase, 298.15 K, from a machine-learned potential, ±2 kJ/mol)

radical: anion | electron affinity (kJ/mol)
N#C[CH][SiH2]OCC1CO1: N#C[CH-][SiH2]OCC1CO1 | 238.4
N#C[SiH2]OCB([O])O: N#C[SiH2]OCB([O-])O | 330.3